A distorted molecule, calculated positions (Å), relaxed positions (Å), forces (kJ/mol/Å, ±0.9) and work on the way back, half of force times distance (kJ/mol). Atoms in the order of the SMILES, hydrogens last

**CSCC(=O)/C=C(/O)Cl**

atom x y z x0 y0 z0 Fx Fy Fz work
C1 2.354 0.884 -0.861 2.349 0.881 -0.916 -31.4 5.6 -261.1 7.3
S2 0.999 1.986 -0.501 0.979 1.972 -0.493 -34.1 33.8 42.0 0.3
C3 -0.370 1.073 -1.230 -0.373 1.041 -1.249 -13.2 -97.1 -62.4 2.2
C4 -0.519 -0.325 -0.559 -0.519 -0.298 -0.560 -65.7 282.5 44.2 3.8
O5 -0.134 -1.308 -1.101 -0.116 -1.312 -1.100 71.7 -171.8 -95.8 0.9
C6 -1.139 -0.244 0.756 -1.114 -0.245 0.781 -10.5 45.3 61.8 0.6
C7 -1.350 -1.281 1.567 -1.353 -1.295 1.578 -18.6 -64.3 21.9 0.6
O8 -1.927 -1.117 2.771 -1.922 -1.124 2.783 1.9 -84.4 25.5 0.5
Cl9 -0.963 -2.933 1.185 -0.992 -2.925 1.196 -11.6 49.6 17.1 0.5
H10 3.246 1.326 -0.483 3.244 1.333 -0.494 58.4 27.8 40.9 -0.2
H11 2.210 -0.107 -0.501 2.209 -0.109 -0.491 -10.5 -65.3 53.8 0.3
H12 2.460 0.802 -1.996 2.457 0.805 -1.995 -4.4 10.8 137.8 0.1
H13 -0.153 0.862 -2.296 -0.182 0.881 -2.308 -19.8 30.4 45.2 0.3
H14 -1.301 1.665 -1.125 -1.265 1.653 -1.120 62.5 -22.7 -1.5 1.3
H15 -1.418 0.739 1.165 -1.390 0.721 1.179 16.3 -56.7 -32.8 0.5
H16 -2.018 -1.995 3.198 -2.012 -1.982 3.209 8.9 76.6 -36.8 0.3

Sum of the work: 19.2 kJ/mol. Energy above the relaxed shape: 19.6 kJ/mol